## Effects of one substituent, calculated (gas phase, 298.15 K, machine-learned potential, ±0.6 kcal/mol)

### Bond dissociation enthalpy

{"substituent": "trimethylsilyl", "molecule": "C[Si](C)(C)C1CCCC1=O", "product": "C[Si](C)(C)C1[CH]CCC1=O + [H]", "bond_dissociation_enthalpy_kcal_per_mol": 95.8}
{"substituent": "silyl", "molecule": "O=C1CCCC1[SiH3]", "product": "O=C1CC[CH]C1[SiH3] + [H]", "bond_dissociation_enthalpy_kcal_per_mol": 96.6}
{"substituent": "methylsulfonyl", "molecule": "CS(=O)(=O)C1CCCC1=O", "product": "CS(=O)(=O)C1[CH]CCC1=O + [H]", "bond_dissociation_enthalpy_kcal_per_mol": 97.5}
{"substituent": "acetoxy", "molecule": "CC(=O)OC1CCCC1=O", "product": "CC(=O)OC1[CH]CCC1=O + [H]", "bond_dissociation_enthalpy_kcal_per_mol": 98.0}
{"substituent": "4-methylphenyl", "molecule": "Cc1ccc(C2CCCC2=O)cc1", "product": "Cc1ccc(C2[CH]CCC2=O)cc1 + [H]", "bond_dissociation_enthalpy_kcal_per_mol": 98.4}
{"substituent": "4-cyanophenyl", "molecule": "N#Cc1ccc(C2CCCC2=O)cc1", "product": "N#Cc1ccc(C2[CH]CCC2=O)cc1 + [H]", "bond_dissociation_enthalpy_kcal_per_mol": 98.5}
{"substituent": "dihydroxyboryl", "molecule": "O=C1CCCC1B(O)O", "product": "O=C1CC[CH]C1B(O)O + [H]", "bond_dissociation_enthalpy_kcal_per_mol": 98.5}
{"substituent": "dimethylamino", "molecule": "CN(C)C1CCCC1=O", "product": "CN(C)C1[CH]CCC1=O + [H]", "bond_dissociation_enthalpy_kcal_per_mol": 98.5}
{"substituent": "2-thienyl", "molecule": "O=C1CCCC1c1cccs1", "product": "O=C1CC[CH]C1c1cccs1 + [H]", "bond_dissociation_enthalpy_kcal_per_mol": 98.5}
{"substituent": "cyclopropyl", "molecule": "O=C1CCCC1C1CC1", "product": "O=C1CC[CH]C1C1CC1 + [H]", "bond_dissociation_enthalpy_kcal_per_mol": 98.9}
{"substituent": "hydroxymethyl", "molecule": "O=C1CCCC1CO", "product": "O=C1CC[CH]C1CO + [H]", "bond_dissociation_enthalpy_kcal_per_mol": 98.9}
{"substituent": "vinyl", "molecule": "C=CC1CCCC1=O", "product": "C=CC1[CH]CCC1=O + [H]", "bond_dissociation_enthalpy_kcal_per_mol": 99.2}
{"substituent": "propargyl", "molecule": "C#CCC1CCCC1=O", "product": "C#CCC1[CH]CCC1=O + [H]", "bond_dissociation_enthalpy_kcal_per_mol": 99.4}
{"substituent": "chloromethyl", "molecule": "O=C1CCCC1CCl", "product": "O=C1CC[CH]C1CCl + [H]", "bond_dissociation_enthalpy_kcal_per_mol": 99.5}
{"substituent": "2-furyl", "molecule": "O=C1CCCC1c1ccco1", "product": "O=C1CC[CH]C1c1ccco1 + [H]", "bond_dissociation_enthalpy_kcal_per_mol": 99.5}
{"substituent": "carbamoyl", "molecule": "NC(=O)C1CCCC1=O", "product": "NC(=O)C1[CH]CCC1=O + [H]", "bond_dissociation_enthalpy_kcal_per_mol": 99.7}
{"substituent": "phenoxy", "molecule": "O=C1CCCC1Oc1ccccc1", "product": "O=C1CC[CH]C1Oc1ccccc1 + [H]", "bond_dissociation_enthalpy_kcal_per_mol": 99.7}
{"substituent": "ethynyl", "molecule": "C#CC1CCCC1=O", "product": "C#CC1[CH]CCC1=O + [H]", "bond_dissociation_enthalpy_kcal_per_mol": 100.2}
{"substituent": "cyano", "molecule": "N#CC1CCCC1=O", "product": "N#CC1[CH]CCC1=O + [H]", "bond_dissociation_enthalpy_kcal_per_mol": 100.3}
{"substituent": "propynyl", "molecule": "CC#CC1CCCC1=O", "product": "CC#CC1[CH]CCC1=O + [H]", "bond_dissociation_enthalpy_kcal_per_mol": 100.4}

### Exchange of chlorine for hydroxyl with O

{"substituent": "fluoro", "molecule": "COCC(F)Cl", "product": "COCC(O)F + Cl", "reaction_enthalpy_kcal_per_mol": -4.4}
{"substituent": "acetoxy", "molecule": "COCC(Cl)OC(C)=O", "product": "COCC(O)OC(C)=O + Cl", "reaction_enthalpy_kcal_per_mol": -2.9}
{"substituent": "chloro", "molecule": "COCC(Cl)Cl", "product": "COCC(O)Cl + Cl", "reaction_enthalpy_kcal_per_mol": -2.1}
{"substituent": "4-aminophenyl", "molecule": "COCC(Cl)c1ccc(N)cc1", "product": "COCC(O)c1ccc(N)cc1 + Cl", "reaction_enthalpy_kcal_per_mol": 2.6}
{"substituent": "aminomethyl", "molecule": "COCC(Cl)CN", "product": "COCC(O)CN + Cl", "reaction_enthalpy_kcal_per_mol": 3.5}
{"substituent": "H", "molecule": "COCCCl", "product": "COCCO + Cl", "reaction_enthalpy_kcal_per_mol": 4.2}